Deprotonation enthalpies, calculated (gas phase, 298.15 K, from a machine-learned potential, ±0.5 kcal/mol)

CC(=O)C(O)C(C)O:

ion formed	atom	deprotonation enthalpy (kcal/mol)
[CH2-]C(=O)C(O)C(C)O	C	351.8
CC(=O)C([O-])C(C)O	O	354.4
CC(=O)C(O)C(C)[O-]	O	354.4
CC(=O)[C-](O)C(C)O	C	358.9

NCCC(=O)CC(=O)O:

ion formed	atom	deprotonation enthalpy (kcal/mol)
NCCC(=O)[CH-]C(=O)O	C	329.9
NCCC(=O)CC(=O)[O-]	O	332.4

CC(=O)OC(C)Cl:

ion formed	atom	deprotonation enthalpy (kcal/mol)
[CH2-]C(=O)OC(C)Cl	C	361.0

C#Cc1cocc1C:

ion formed	atom	deprotonation enthalpy (kcal/mol)
[C-]#Cc1cocc1C	C	372.1